**Bonds broken and formed, calculated (gas phase, 298.15 K, bond dissociation enthalpies in kcal/mol, from a machine-learned potential, ±0.5 kcal/mol)**

C=CC=CC(C=O)C(=O)O + OO → O=CC(C=CO)C(=O)O + C=CO; broken C-C in C=CC=CC(C=O)C(=O)O 117.4, O-O in OO 50.1; formed C-O in O=CC(C=CO)C(=O)O 113.8, C-O in C=CO 109.7; ΔH 167.5 - 223.5 = -56.0 kcal/mol